Calculated positions (Å) and forces (eV/Å, ±0.009), a distorted molecule. Atoms in the order of the SMILES, hydrogens last

Cc1ccc(C#CCC(F)(F)F)cc1

Energy above the relaxed shape: 0.976 eV

23
positions, forces
C -1.333 4.291 0.062 0.020 0.002 -0.022
C -0.956 2.839 -0.015 -0.011 0.006 0.004
C -1.452 2.024 -1.033 -0.017 0.034 0.006
C -1.085 0.690 -1.126 0.008 -0.026 -0.003
C -0.205 0.134 -0.192 0.034 -0.022 -0.105
C 0.176 -1.242 -0.280 -0.036 0.229 -0.031
C 0.500 -2.401 -0.354 -0.762 1.711 0.918
C 0.800 -3.759 -0.253 3.550 -1.597 -6.505
C 1.879 -4.196 0.631 0.074 -0.015 1.611
F 3.005 -3.485 0.566 -0.240 -0.062 -0.256
F 1.372 -4.041 1.855 0.418 -0.197 1.279
F 2.211 -5.487 0.495 -0.183 0.285 -0.253
C 0.293 0.943 0.833 0.016 -0.014 0.005
C -0.082 2.277 0.915 -0.013 -0.006 -0.017
H -2.321 4.464 -0.359 -0.001 -0.004 -0.002
H -1.333 4.642 1.092 0.002 0.002 0.010
H -0.623 4.904 -0.496 -0.012 -0.010 0.010
H -2.137 2.439 -1.760 0.001 0.000 0.002
H -1.479 0.068 -1.918 0.005 0.006 -0.001
H 1.368 -4.011 -1.404 -1.411 0.552 2.722
H 0.031 -4.459 -0.345 -1.449 -0.878 0.617
H 0.969 0.519 1.562 0.002 -0.001 -0.001
H 0.308 2.890 1.716 0.007 0.004 0.011